Electron affinities of radicals (calculated, isolated molecules, 298.15 K, ±0.5 kcal/mol):

radical,anion,electron affinity (kcal/mol)
COC(=O)[CH]OCC(C)C,COC(=O)[CH-]OCC(C)C,31.7